Isomers (computed, gas phase, 298.15 K):

C11H8N2O3 (±3 kJ/mol)

isomer,ΔH relative to the lowest isomer listed (kJ/mol)
N#Cc1ccc(/C=C/C(=O)C[N+](=O)[O-])cc1,0
N#Cc1ccc([C@H](C=O)/C=C/[N+](=O)[O-])cc1,37
C#CC[C@](O)(C#N)c1ccc([N+](=O)[O-])cc1,130

C8H11ClO (±0.8 kJ/mol)

isomer,ΔH relative to the lowest isomer listed (kJ/mol)
C=C[C@H]1C[C@H](Cl)CCC1=O,0
C=C[C@H]1C[C@@H](Cl)CCC1=O,3

C10H12FN3O2 (±1.1 kJ/mol)

isomer,ΔH relative to the lowest isomer listed (kJ/mol)
Cc1cc(/C=N/O)c(F)nc1OC/C=C\N,0
Cc1cc(/C=N\O)c(F)nc1OC/C=C\N,7
Cc1cc(/C=N/O)c(F)nc1OC/C=C/N,9
Cc1cc(/C=N\O)c(F)nc1OC/C=C/N,18

C12H12O (±1 kJ/mol)

isomer,ΔH relative to the lowest isomer listed (kJ/mol)
C1=C([C@H]2CO2)C[C@@H]1c1ccccc1,0
C1=C([C@H]2CO2)C[C@H]1c1ccccc1,0

C9H14O (±1.9 kJ/mol)

isomer,ΔH relative to the lowest isomer listed (kJ/mol)
CC(C)[C@H]1CC=CC(=O)C1,0
C1CC[C@H]2[C@H](C1)C[C@H]1O[C@@H]21,59
OCCC1=C[C@H]2CC[C@@H]1C2,63
CC(C)CC(=C=O)C1CC1,141
C#CC[C@H]1CC[C@H](CO)C1,160
C=C(C)C(=C)CO/C=C/C,169
C=C(/C=C/CO)C1CCC1,173
C=CCC(=C)CO/C=C/C,190

C11H16O2 (±2 kJ/mol)

isomer,ΔH relative to the lowest isomer listed (kJ/mol)
COCOc1cccc(C(C)C)c1,0
CO[C@H](CO)CCc1ccccc1,3
C=CC[C@H](C=C)C[C@H](C=C)C(=O)O,63
C=C[C@H](OC/C=C/C1CC1)C(C)=O,193

C10H19NO2 (±2 kJ/mol)

isomer,ΔH relative to the lowest isomer listed (kJ/mol)
COC(=O)[C@H]1CCC[C@@H](C(C)C)N1,0
CC(=O)OC1CCN(C(C)C)CC1,1
C[C@]1(C(=O)CCO)CCCC[C@@H]1N,12
C=C[C@H](OC(=O)CN(C)C)C(C)C,106
CN(CC(C)(C)C)C(=O)C[C@H]1CO1,117

C14H25F3OSi (±1.2 kJ/mol)

isomer,ΔH relative to the lowest isomer listed (kJ/mol)
C[Si](C)(C)C1(C[C@H]2CCC[C@@H](OC(F)(F)F)C2)CC1,0
C[Si](C)(C)C1(C[C@H]2CCC[C@H](OC(F)(F)F)C2)CC1,9